## Computed reaction enthalpies from bond strengths (gas phase, 298.15 K, bond dissociation enthalpies in kJ/mol, machine-learned potential, ±2 kJ/mol)

O=[N+]([O-])c1nc(Br)cs1 + C → Cc1csc([N+](=O)[O-])n1 + Br: ΔH -39 kJ/mol
  broken: C-Br in O=[N+]([O-])c1nc(Br)cs1 342, C-H in C 438
  formed: C-C in Cc1csc([N+](=O)[O-])n1 454, Br-H in Br 365

OCc1csc(-c2ccccc2)n1 + OO → Oc1csc(-c2ccccc2)n1 + OCO: ΔH -256 kJ/mol
  broken: C-C in OCc1csc(-c2ccccc2)n1 430, O-O in OO 210
  formed: C-O in Oc1csc(-c2ccccc2)n1 483, C-O in OCO 413

OCc1csc(S)n1 + N → NO + Cc1csc(S)n1: ΔH 148 kJ/mol
  broken: O-C in OCc1csc(S)n1 342, N-H in N 449
  formed: O-N in NO 266, C-H in Cc1csc(S)n1 377